Distorted molecules: computed positions (Å) and forces (eV/Å, ±0.009); atoms in the order of the SMILES, hydrogens last

Cl[C@@H]1C=C[C@@H](c2ccccc2)C=C1:

Energy above the relaxed shape: 10.408 eV

atom x y z Fx Fy Fz
Cl1 3.195 1.687 -3.028 0.286 1.615 -2.807
C2 2.536 1.335 -1.491 0.072 1.232 2.947
C3 2.091 0.014 -1.606 2.240 -9.128 -1.202
C4 0.920 -0.694 -1.440 0.881 -0.522 1.466
C5 -0.235 0.098 -0.956 -3.986 0.379 -0.859
C6 -1.061 -0.316 0.327 30.686 16.830 -0.891
C7 -1.916 -0.958 0.363 -34.910 -16.790 -1.858
C8 -2.855 -1.259 1.507 4.425 -2.586 2.116
C9 -2.019 -1.350 2.683 -3.558 0.689 -3.598
C10 -0.764 -0.851 2.543 3.262 -0.611 9.818
C11 -0.228 -0.353 1.545 4.404 4.829 -7.966
C12 0.037 1.531 -0.950 2.973 1.409 1.598
C13 1.335 1.983 -0.939 -0.841 6.188 -1.938
H14 3.468 1.640 -0.910 -1.446 -1.331 0.269
H15 2.958 -0.736 -2.012 -1.895 1.709 1.035
H16 0.837 -1.902 -1.413 0.453 3.255 -0.522
H17 -1.119 0.079 -1.644 0.706 -0.627 -0.362
H18 -2.847 -0.855 -0.585 3.014 -0.789 1.485
H19 -3.765 -1.899 1.458 0.635 1.143 -0.352
H20 -2.338 -1.608 3.614 -1.105 -0.891 2.273
H21 0.050 -0.630 3.455 -2.725 -1.444 -1.421
H22 0.854 0.117 1.480 -2.409 -1.030 0.316
H23 -0.707 2.271 -0.657 -0.120 -0.473 -0.191
H24 1.538 3.211 -0.986 -1.042 -3.056 0.645

FC(F)(F)O/C=C/C=C\C=C/c1ccc(Cl)cc1:

Energy above the relaxed shape: 2.785 eV

atom x y z Fx Fy Fz
F1 6.230 -3.587 0.288 -0.133 -0.316 0.441
C2 5.342 -3.125 -0.543 2.312 -0.100 -4.175
F3 4.921 -4.101 -1.386 -0.151 -0.015 0.982
F4 6.055 -2.306 -1.453 -0.854 -0.328 1.357
O5 4.399 -2.512 0.069 -2.269 1.384 2.056
C6 3.358 -1.884 -0.631 3.903 -1.331 -4.377
C7 2.264 -1.422 -0.123 0.532 -0.445 2.043
C8 1.320 -0.814 -0.899 -5.461 2.799 -0.235
C9 0.063 -0.309 -0.431 2.821 -1.061 0.221
C10 -0.318 -0.472 0.941 -3.754 2.326 1.774
C11 -1.481 0.196 1.567 6.173 -1.999 -5.914
C12 -2.295 1.128 0.892 -2.766 -2.299 2.168
C13 -3.650 1.051 1.153 -5.067 1.626 0.352
C14 -4.637 2.076 0.623 4.972 -5.004 2.118
C15 -4.057 2.951 -0.192 -5.302 3.266 -1.445
Cl16 -5.248 4.138 -0.947 0.923 -0.611 0.409
C17 -2.801 3.084 -0.473 6.015 -1.271 -0.441
C18 -1.911 2.074 0.082 2.014 5.436 -3.486
H19 3.631 -1.806 -1.753 -0.732 -0.124 1.979
H20 2.167 -1.458 0.924 -0.354 -0.204 1.139
H21 1.459 -0.593 -1.920 0.663 -0.175 -1.092
H22 -0.583 0.277 -1.077 0.209 -0.340 -0.101
H23 0.231 -1.113 1.613 0.077 -0.164 -0.149
H24 -1.691 -0.117 2.471 -1.221 -1.286 4.470
H25 -4.144 0.278 1.815 1.061 0.824 -0.789
H26 -5.630 1.927 0.786 -2.453 -0.013 0.412
H27 -2.351 3.867 -1.091 -0.513 -0.362 0.265
H28 -0.835 2.254 -0.089 -0.644 -0.210 0.019

C#C/C=C/C=C/C=C/N:

Energy above the relaxed shape: 3.933 eV

atom x y z Fx Fy Fz
C1 -0.396 -0.003 -5.359 -0.596 2.789 5.523
C2 -0.490 0.519 -4.126 0.833 -4.839 -10.916
C3 -0.481 0.713 -2.816 -1.658 4.773 3.401
C4 -0.145 -0.052 -1.757 -3.511 10.114 -1.138
C5 -0.141 0.457 -0.493 -1.029 -0.091 5.528
C6 0.229 -0.376 0.544 -1.082 4.118 3.373
C7 0.148 0.047 2.108 -2.499 5.763 -11.314
C8 0.498 -0.702 2.985 2.758 -8.300 8.233
N9 0.446 -0.370 4.356 0.967 -1.757 -0.273
H10 -0.406 -0.239 -6.452 -0.004 0.492 1.762
H11 -0.873 1.841 -2.573 0.975 -2.645 -0.220
H12 0.169 -0.874 -1.919 4.033 -10.711 -1.823
H13 -0.691 1.374 -0.101 0.970 -0.884 -1.356
H14 0.679 -1.292 0.440 0.898 -2.158 -0.635
H15 -0.153 1.057 2.371 -0.163 0.033 -0.427
H16 0.807 -1.813 2.800 -0.382 2.198 0.334
H17 0.517 -1.200 4.968 -0.446 1.532 -0.311
H18 -0.055 0.463 4.615 -0.062 -0.427 0.259

CN(CBr)[N+](=O)[O-]:

Energy above the relaxed shape: 1.219 eV

atom x y z Fx Fy Fz
C1 0.063 -0.820 1.105 0.530 0.088 -0.253
N2 0.013 0.346 0.233 -0.541 1.227 -1.259
C3 -1.042 0.440 -0.709 0.019 -0.150 0.489
Br4 -1.000 -0.983 -2.076 -0.022 -0.106 -0.152
N5 1.264 0.854 -0.360 1.513 -11.978 14.458
O6 1.268 1.532 -1.185 0.105 9.055 -10.898
O7 2.233 0.341 0.354 -1.349 1.754 -2.237
H8 -0.959 -1.021 1.411 -0.096 0.049 -0.035
H9 0.668 -0.597 1.975 0.000 -0.005 -0.028
H10 0.467 -1.688 0.585 -0.004 -0.006 0.043
H11 -0.988 1.371 -1.253 -0.070 0.033 -0.040
H12 -1.984 0.318 -0.192 -0.083 0.038 -0.086

O[C@H]1C[C@@H]1c1ccc(Cl)cc1:

Energy above the relaxed shape: 0.335 eV

atom x y z Fx Fy Fz
O1 -3.416 0.562 -0.546 -1.083 -0.275 -1.040
C2 -2.207 -0.097 -0.692 0.742 -0.341 0.192
C3 -1.353 0.077 -1.907 -0.381 -0.310 -1.304
C4 -0.950 0.737 -0.613 -0.845 0.030 -0.426
C5 0.241 0.300 0.110 0.506 -1.535 0.067
C6 0.661 -1.076 0.117 0.041 2.747 0.671
C7 1.783 -1.444 0.815 -0.319 0.079 -0.164
C8 2.522 -0.528 1.510 0.143 3.020 0.743
Cl9 3.918 -0.982 2.392 0.417 -0.414 0.200
C10 2.173 0.854 1.547 -1.683 -1.234 -1.527
C11 0.993 1.229 0.797 2.138 -0.416 1.404
H12 -4.072 0.123 -1.143 0.892 0.644 0.833
H13 -2.176 -1.052 -0.201 0.128 -0.331 0.195
H14 -0.752 -0.777 -2.287 -0.523 0.700 0.459
H15 -1.807 0.693 -2.705 0.523 -0.258 0.607
H16 -1.177 1.787 -0.571 0.087 0.254 0.056
H17 0.107 -1.796 -0.389 -0.844 -1.100 -0.812
H18 2.093 -2.444 0.845 0.322 -1.268 -0.052
H19 2.747 1.602 2.082 -0.006 -0.277 -0.049
H20 0.732 2.269 0.791 -0.255 0.287 -0.053

C=C[C@H](N/C=C\C(N)=O)C(=O)O:

Energy above the relaxed shape: 0.600 eV

atom x y z Fx Fy Fz
C1 -1.171 1.846 -1.025 -1.090 1.726 0.474
C2 -0.971 0.917 -1.898 1.196 -1.974 -2.055
C3 -0.146 -0.347 -1.614 -0.401 0.343 0.149
N4 0.209 -0.487 -0.239 0.050 -0.381 0.781
C5 -0.671 -0.898 0.711 -2.312 -0.665 -3.275
C6 -0.602 -0.848 2.022 3.376 1.717 2.046
C7 0.609 -0.175 2.671 0.305 0.047 -4.979
N8 0.583 -0.113 3.971 1.752 0.517 3.489
O9 1.544 0.338 1.966 -1.960 -1.076 1.761
C10 1.108 -0.373 -2.472 0.522 0.725 -0.017
O11 2.243 -0.180 -2.073 -1.678 -0.501 -0.886
O12 0.759 -0.538 -3.800 0.697 0.088 1.526
H13 -0.862 1.777 -0.025 0.524 -0.114 1.120
H14 -1.746 2.714 -1.300 -0.068 0.185 0.006
H15 -1.304 1.000 -2.931 -0.055 0.061 0.219
H16 -0.764 -1.177 -1.954 0.002 -0.314 0.168
H17 1.024 -0.030 0.145 0.351 0.185 -0.151
H18 -1.637 -1.294 0.274 1.181 0.269 0.422
H19 -1.337 -1.217 2.662 -1.170 -0.557 0.570
H20 -0.006 -0.725 4.502 -0.175 -0.002 -0.075
H21 1.466 0.172 4.446 -1.246 -0.265 -0.719
H22 1.615 -0.475 -4.227 0.202 -0.014 -0.576

COc1ccc(C[N+](=O)[O-])cc1:

Energy above the relaxed shape: 0.987 eV

atom x y z Fx Fy Fz
C1 -0.453 -3.566 0.947 -0.021 0.008 -0.007
O2 -1.312 -2.446 0.835 0.003 -0.014 -0.003
C3 -0.735 -1.254 0.545 -0.029 0.036 0.005
C4 -1.611 -0.172 0.424 0.008 -0.040 0.001
C5 -1.119 1.086 0.134 -0.013 0.005 -0.005
C6 0.252 1.292 -0.039 0.011 0.076 0.003
C7 0.776 2.650 -0.389 0.558 -0.241 0.479
N8 0.747 2.827 -1.883 11.744 -4.791 6.160
O9 -0.166 3.193 -2.315 -13.833 5.543 -6.479
O10 1.750 2.511 -2.503 1.567 -0.537 -0.254
C11 1.114 0.212 0.082 0.013 -0.032 -0.008
C12 0.633 -1.063 0.373 0.007 -0.014 0.001
H13 -1.095 -4.412 1.167 0.004 -0.002 0.004
H14 0.080 -3.747 0.013 0.005 -0.003 -0.003
H15 0.265 -3.432 1.757 0.008 -0.003 0.008
H16 -2.669 -0.344 0.564 -0.001 -0.003 -0.001
H17 -1.803 1.919 0.035 0.002 -0.008 0.014
H18 1.812 2.777 -0.099 -0.006 -0.023 0.104
H19 0.152 3.443 0.010 -0.017 0.026 -0.017
H20 2.176 0.356 -0.060 -0.003 0.009 -0.002
H21 1.328 -1.883 0.462 -0.007 0.011 0.000

C#CCC[C@H](C)O[N+](=O)[O-]:

Energy above the relaxed shape: 10.164 eV

atom x y z Fx Fy Fz
C1 2.597 1.821 0.168 3.340 5.547 -2.219
C2 2.241 0.725 0.443 -2.738 -2.769 1.730
C3 1.495 -0.478 1.015 18.438 -1.465 -5.991
C4 0.278 -0.500 1.155 -12.533 11.736 -2.773
C5 -0.682 -0.031 -0.056 5.819 1.760 2.523
C6 -2.068 0.224 0.350 -3.679 -0.542 -2.243
O7 -0.345 -1.215 -1.122 1.036 -1.377 17.790
N8 -0.569 -0.654 -2.046 -3.222 -1.917 -23.771
O9 -0.967 0.378 -2.581 0.685 0.407 3.291
O10 -0.465 -1.818 -2.983 -0.089 3.564 0.742
H11 3.198 2.799 -0.223 -2.078 -3.099 1.289
H12 2.146 -0.794 1.775 0.298 -0.299 1.869
H13 1.842 -1.267 0.273 -0.346 0.340 0.259
H14 -0.211 -1.092 1.598 -5.678 -9.759 5.599
H15 0.050 0.307 1.908 -0.288 0.308 -0.489
H16 -0.084 0.849 -0.569 -1.632 -1.600 1.055
H17 -2.403 1.175 0.967 1.335 -2.254 -1.087
H18 -2.495 -0.751 0.624 0.171 0.386 1.541
H19 -2.741 0.212 -0.592 1.163 1.033 0.885